Proton affinities (computed, isolated molecules, 298.15 K, ±1.9 kJ/mol):

**C#CC1COC(N)C1**

ion formed: atom, proton affinity (kJ/mol)
- C#CC1COC([NH3+])C1: N, 925.7

**CCCCCCO**

- CCCCCC[OH2+]: O, 792.5

**N#CCC(=O)CC1CC1**

- [NH+]#CCC(=O)CC1CC1: N, 797.4
- N#CCC(=[OH+])CC1CC1: O, 790.0